Relaxed molecules: calculated positions (bohr); atoms in the order of the SMILES, hydrogens last

## NCC(=O)CB(O)O

Bonds of each atom but hydrogen, with their lengths:
N1: C2 2.729, H9 1.911, H10 1.912
C2: N1 2.729, C3 2.864, H11 2.066, H12 2.066
C3: C2 2.864, O4 2.303, C5 2.838
O4: C3 2.303
C5: C3 2.838, B6 3.001, H13 2.072, H14 2.058
B6: C5 3.001, O7 2.558, O8 2.569
O7: B6 2.558, H15 1.829
O8: B6 2.569, H16 1.815

Double bond: C3=O4

Angles: N1–C2–C3 117°, C2–C3–O4 121°, C2–C3–C5 117°, O4–C3–C5 122°, C3–C5–B6 114°, C5–B6–O7 122°, C5–B6–O8 118°, O7–B6–O8 120°

atom	x (bohr)	y (bohr)	z (bohr)
N1	-2.735	4.789	-0.957
C2	-2.701	2.095	-0.520
C3	-0.231	0.978	0.405
O4	1.630	2.305	0.691
C5	-0.185	-1.807	0.950
B6	2.352	-3.171	0.107
O7	4.576	-1.916	-0.042
O8	2.242	-5.683	-0.422
H9	-1.354	5.253	-2.193
H10	-2.292	5.705	0.662
H11	-4.165	1.582	0.845
H12	-3.204	1.096	-2.257
H13	-0.271	-1.987	3.012
H14	-1.862	-2.750	0.218
H15	4.320	-0.147	0.346
H16	3.879	-6.340	-0.850

## CC(=O)NC[C@@H](Br)CO

Bonds of each atom but hydrogen, with their lengths:
C1: C2 2.845, H10 2.054, H11 2.055, H12 2.057
C2: C1 2.845, O3 2.313, N4 2.561
O3: C2 2.313
N4: C2 2.561, C5 2.743, H13 1.895
C5: N4 2.743, C6 2.877, H14 2.056, H15 2.056
C6: C5 2.877, Br7 3.685, C8 2.877, H16 2.058
Br7: C6 3.685
C8: C6 2.877, O9 2.646, H17 2.058, H18 2.074
O9: C8 2.646, H19 1.827

Double bond: C2=O3

Angles: C1–C2–O3 122°, C1–C2–N4 116°, O3–C2–N4 122°, C2–N4–C5 123°, N4–C5–C6 112°, C5–C6–Br7 107°, C5–C6–C8 114°, Br7–C6–C8 110°, C6–C8–O9 114°

atom	x (bohr)	y (bohr)	z (bohr)
C1	0.752	-0.537	5.289
C2	0.073	-1.104	2.585
O3	-1.998	-1.961	2.013
N4	1.871	-0.578	0.839
C5	1.549	-1.106	-1.833
C6	0.465	1.139	-3.269
Br7	0.526	0.258	-6.847
C8	-2.203	1.860	-2.470
O9	-3.918	-0.152	-2.579
H10	2.742	-0.099	5.550
H11	0.247	-2.163	6.439
H12	-0.380	1.058	5.927
H13	3.532	0.105	1.445
H14	0.288	-2.718	-2.032
H15	3.379	-1.614	-2.620
H16	1.702	2.775	-3.104
H17	-2.890	3.349	-3.714
H18	-2.084	2.639	-0.552
H19	-3.653	-1.145	-1.068